## Calculated heats of reaction (isolated molecules, 298.15 K, ±0.7 kcal/mol)

| reaction | type | reaction enthalpy (kcal/mol) |
| --- | --- | --- |
| FC(F)(F)c1cnc[nH]1 + ClCl = FC(F)(F)c1cnc(Cl)[nH]1 + Cl | chlorination of the aromatic ring | -26.5 |
| FC(F)(F)c1cnc[nH]1 + ClCl = FC(F)(F)c1[nH]cnc1Cl + Cl | chlorination of the aromatic ring | -25.9 |
| FC(F)(F)c1cnc[nH]1 + O[N+](=O)[O-] = O=[N+]([O-])c1ncc(C(F)(F)F)[nH]1 + O | nitration of the aromatic ring with nitric acid | -23.8 |
| FC(F)(F)c1cnc[nH]1 + O[N+](=O)[O-] = O=[N+]([O-])c1nc[nH]c1C(F)(F)F + O | nitration of the aromatic ring with nitric acid | -23.1 |
| CC(Br)CCCc1ccccc1 + ClCl = CC(Br)CC(Cl)Cc1ccccc1 + Cl | chlorination of a saturated carbon | -31.9 |
| CC(Br)CCCc1ccccc1 + ClCl = CC(Br)C(Cl)CCc1ccccc1 + Cl | chlorination of a saturated carbon | -30.9 |
| CC(Br)CCCc1ccccc1 + C = CCCC(C)Br + Cc1ccccc1 | exchange of groups with methane | 3.4 |
| CC(Br)CCCc1ccccc1 + ClCl = CC(Br)CCCc1cccc(Cl)c1 + Cl | chlorination of the aromatic ring | -29.7 |